Electron affinities of radicals (calculated, isolated molecules, 298.15 K, from a machine-learned potential, ±1.9 kJ/mol)

| radical | anion | electron affinity (kJ/mol) |
| --- | --- | --- |
| O=[N+]([O-])C1=CN=N[N]1 | O=[N+]([O-])c1cnn[n-]1 | 446.4 |